Calculated conformers (gas phase, atoms numbered as in the SMILES, hydrogens last, ±0.1 kcal/mol)

BC[SiH3]:

| conformer | shape | relative energy (kcal/mol) |
| --- | --- | --- |
| 1 | H4-B1-C2-Si3 -88° | 0.00 |
| 2 | H4-B1-C2-Si3 0° | 4.73 |

BC[Si](C)(C)C:

| conformer | shape | relative energy (kcal/mol) |
| --- | --- | --- |
| 1 | H7-B1-C2-Si3 -88°; B1-C2-Si3-C4 -180° | 0.00 |
| 2 | H7-B1-C2-Si3 -180°; B1-C2-Si3-C4 60° | 5.48 |

BCc1ccc(C#N)cc1:

| conformer | shape | relative energy (kcal/mol) |
| --- | --- | --- |
| 1 | H11-B1-C2-C3 86°; B1-C2-C3-C4 -88° | 0.00 |
| 2 | H11-B1-C2-C3 0°; B1-C2-C3-C4 -89° | 0.63 |

BCc1ccc(C)cc1:

| conformer | shape | relative energy (kcal/mol) |
| --- | --- | --- |
| 1 | H10-B1-C2-C3 87°; B1-C2-C3-C4 88° | 0.00 |
| 2 | H10-B1-C2-C3 179°; B1-C2-C3-C4 -89° | 1.77 |

BCc1ccc(OC)cc1:

| conformer | shape | relative energy (kcal/mol) |
| --- | --- | --- |
| 1 | H11-B1-C2-C3 -86°; B1-C2-C3-C4 -87°; C5-C6-O7-C8 -2° | 0.00 |
| 2 | H11-B1-C2-C3 -2°; B1-C2-C3-C4 -89°; C5-C6-O7-C8 179° | 2.28 |

BCc1ccncc1:

| conformer | shape | relative energy (kcal/mol) |
| --- | --- | --- |
| 1 | H9-B1-C2-C3 -87°; B1-C2-C3-C4 -88° | 0.00 |
| 2 | H9-B1-C2-C3 0°; B1-C2-C3-C4 -89° | 0.41 |